Calculated positions (Å) and forces (eV/Å, ±0.009), distorted molecules. Atoms in the order of the SMILES, hydrogens last

CC(C)(C)[C@@H]1C=CCOO1

Energy above the relaxed shape: 0.281 eV

Positions:
C1 -0.922 2.027 -0.286
C2 -0.499 0.821 0.553
C3 -0.035 1.316 1.922
C4 -1.682 -0.131 0.721
C5 0.679 0.122 -0.150
C6 0.343 -0.458 -1.493
C7 0.741 -1.686 -1.817
C8 1.620 -2.457 -0.884
O9 2.265 -1.508 0.170
O10 1.096 -0.921 0.726
H11 -1.352 1.734 -1.242
H12 -1.679 2.597 0.254
H13 -0.076 2.690 -0.478
H14 -0.842 1.865 2.408
H15 0.255 0.489 2.566
H16 0.820 1.986 1.823
H17 -2.502 0.387 1.218
H18 -2.044 -0.489 -0.244
H19 -1.406 -0.995 1.323
H20 1.497 0.848 -0.244
H21 -0.234 0.139 -2.186
H22 0.465 -2.141 -2.760
H23 1.081 -3.269 -0.389
H24 2.476 -2.879 -1.414

Forces:
C1 0.012 0.012 0.010
C2 -0.015 -0.001 -0.023
C3 0.004 -0.007 0.009
C4 0.000 0.013 -0.012
C5 -0.018 0.054 0.053
C6 -0.035 0.057 -0.018
C7 0.202 0.199 0.387
C8 1.339 0.915 0.944
O9 -1.298 -2.180 -2.406
O10 -0.418 0.655 0.632
H11 -0.007 -0.003 -0.013
H12 -0.001 -0.001 -0.001
H13 -0.012 -0.006 0.006
H14 -0.007 0.010 -0.001
H15 0.002 -0.006 -0.009
H16 0.005 0.005 -0.005
H17 -0.008 0.000 0.005
H18 0.006 0.001 0.004
H19 0.007 -0.007 0.004
H20 -0.011 -0.024 0.012
H21 0.002 -0.010 -0.006
H22 0.056 -0.049 0.022
H23 0.163 0.269 0.291
H24 0.030 0.104 0.113

Bond to hydrogen, length, relaxed length, force on H away from its neighbour:
C1–H11 1.088 1.088 0.015
C1–H12 1.091 1.091 0.000
C1–H13 1.092 1.092 -0.014
C3–H14 1.090 1.090 0.010
C3–H15 1.088 1.088 0.000
C3–H16 1.091 1.091 0.007
C4–H17 1.090 1.090 0.008
C4–H18 1.091 1.091 -0.006
C4–H19 1.089 1.089 0.010
C5–H20 1.098 1.098 -0.025
C6–H21 1.081 1.081 -0.003
C7–H22 1.083 1.083 -0.013
C8–H23 1.093 1.093 -0.148
C8–H24 1.092 1.092 -0.072

COc1ccc(C(=O)C(=O)C(C)=O)cc1

Energy above the relaxed shape: 0.307 eV

Positions:
C1 0.994 4.216 -1.613
O2 1.928 3.184 -1.603
C3 1.425 2.020 -1.138
C4 0.106 1.845 -0.726
C5 -0.305 0.596 -0.270
C6 0.586 -0.472 -0.218
C7 0.187 -1.790 0.286
O8 0.932 -2.746 0.388
C9 -1.266 -2.081 0.653
O10 -2.188 -1.907 -0.108
C11 -1.482 -2.673 2.050
C12 -2.546 -3.713 2.197
O13 -0.826 -2.209 2.954
C14 1.913 -0.280 -0.632
C15 2.329 0.950 -1.088
H16 0.683 4.548 -0.658
H17 1.644 5.121 -2.038
H18 0.211 4.106 -2.319
H19 -0.603 2.656 -0.759
H20 -1.333 0.462 0.035
H21 -3.457 -3.381 1.703
H22 -2.216 -4.623 1.693
H23 -2.721 -3.914 3.248
H24 2.598 -1.114 -0.581
H25 3.345 1.119 -1.413

Forces:
C1 3.100 3.763 -1.965
O2 -0.419 -0.760 0.335
C3 0.241 -0.514 0.068
C4 -0.004 -0.046 0.006
C5 0.019 -0.019 -0.004
C6 0.010 0.047 -0.017
C7 0.016 0.006 0.000
O8 0.007 -0.020 0.000
C9 -0.046 -0.015 0.002
O10 0.013 0.002 0.004
C11 0.053 0.040 0.039
C12 0.005 -0.019 0.012
O13 -0.034 -0.026 -0.040
C14 -0.026 -0.035 0.021
C15 -0.011 -0.014 0.002
H16 -0.529 -0.135 1.087
H17 -1.478 -1.693 0.870
H18 -0.913 -0.539 -0.424
H19 -0.006 -0.033 0.013
H20 0.008 0.004 0.000
H21 -0.006 -0.002 -0.003
H22 -0.008 0.012 0.000
H23 0.003 0.003 -0.011
H24 0.006 -0.003 -0.002
H25 -0.001 -0.004 0.005

Bond to hydrogen, length, relaxed length, force on H away from its neighbour:
C1–H16 1.058 1.090 1.095
C1–H17 1.193 1.084 -2.400
C1–H18 1.060 1.091 1.013
C4–H19 1.078 1.078 -0.021
C5–H20 1.081 1.081 -0.008
C12–H21 1.088 1.088 0.006
C12–H22 1.091 1.091 -0.012
C12–H23 1.084 1.084 -0.012
C14–H24 1.080 1.080 0.006
C15–H25 1.080 1.080 -0.003

N#Cc1ccno1

Energy above the relaxed shape: 8.577 eV

Positions:
N1 0.840 2.931 0.698
C2 0.347 1.946 0.401
C3 0.218 0.349 0.086
C4 -0.731 -0.256 -0.320
C5 -0.455 -1.337 -0.504
N6 0.631 -1.507 0.347
O7 1.372 -0.326 0.763
H8 -1.537 0.361 -1.163
H9 -0.756 -2.410 -0.662

Forces:
N1 0.563 2.252 0.577
C2 -0.505 -5.977 -1.595
C3 12.124 15.757 8.567
C4 -17.826 20.033 -7.256
C5 8.665 -25.878 1.634
N6 3.714 -6.612 -0.063
O7 -8.139 -0.018 -4.473
H8 1.933 -1.337 3.147
H9 -0.531 1.779 -0.538

Bond to hydrogen, length, relaxed length, force on H away from its neighbour:
C4–H8 1.319 1.073 -3.817
C5–H9 1.126 1.076 -1.478

C#CCOO

Energy above the relaxed shape: 1.358 eV

Positions:
C1 -0.221 0.198 1.932
C2 0.047 0.525 0.714
C3 0.208 0.640 -0.656
O4 -0.466 -0.174 -1.502
O5 -0.106 -1.445 -1.103
H6 -0.304 0.138 2.878
H7 1.309 0.381 -0.890
H8 0.178 1.601 -0.982
H9 -0.683 -1.764 -0.452

Forces:
C1 2.067 2.321 -12.051
C2 -2.485 -2.245 8.875
C3 4.943 -1.064 -1.571
O4 -2.742 -0.027 -0.545
O5 2.516 -1.771 -1.943
H6 -0.625 -0.522 6.094
H7 -0.962 0.428 0.707
H8 -0.850 2.868 -1.084
H9 -1.863 0.013 1.517

Bond to hydrogen, length, relaxed length, force on H away from its neighbour:
C1–H6 0.952 1.062 6.146
C3–H7 1.155 1.089 -1.156
C3–H8 1.015 1.090 3.088
O5–H9 0.927 0.966 2.222

C=C(O)COC(C)=O

Energy above the relaxed shape: 0.568 eV

Positions:
C1 1.124 2.227 -1.378
C2 0.737 0.965 -1.185
O3 1.588 -0.070 -1.405
C4 -0.654 0.619 -0.761
O5 -0.726 0.110 0.594
C6 -0.445 -1.185 0.765
C7 -0.685 -1.616 2.177
O8 -0.044 -1.906 -0.122
H9 2.123 2.453 -1.714
H10 0.295 3.197 -1.162
H11 1.139 -0.894 -1.168
H12 -1.270 1.512 -0.748
H13 -1.089 -0.125 -1.428
H14 -0.465 -2.673 2.276
H15 -1.717 -1.416 2.451
H16 -0.047 -1.037 2.841

Forces:
C1 -2.522 2.899 0.670
C2 -0.252 0.118 0.072
O3 0.073 0.083 -0.031
C4 -0.045 -0.001 0.000
O5 0.002 -0.007 0.013
C6 -0.012 0.004 -0.031
C7 0.018 -0.021 0.019
O8 0.014 0.003 0.002
H9 -0.020 0.184 -0.008
H10 2.755 -3.228 -0.719
H11 -0.033 -0.025 0.017
H12 0.036 -0.027 -0.001
H13 0.007 -0.003 0.002
H14 0.001 0.012 -0.008
H15 -0.017 0.006 0.005
H16 -0.002 0.002 -0.002

Bond to hydrogen, length, relaxed length, force on H away from its neighbour:
C1–H9 1.078 1.078 0.023
C1–H10 1.294 1.078 -4.304
O3–H11 0.968 0.968 0.041
C4–H12 1.085 1.085 -0.043
C4–H13 1.090 1.090 -0.002
C7–H14 1.084 1.084 -0.012
C7–H15 1.086 1.086 0.019
C7–H16 1.088 1.088 -0.001

CN(C)CC(=O)N(C)CC#N

Energy above the relaxed shape: 9.862 eV

Positions:
C1 -0.217 2.435 -0.514
N2 0.581 1.006 -0.500
C3 1.925 1.834 -1.203
C4 0.837 0.507 0.861
C5 -0.507 -0.096 1.195
O6 -1.019 0.150 2.130
N7 -0.962 -1.110 0.554
C8 -2.022 -1.740 0.997
C9 -0.323 -1.621 -0.794
C10 0.312 -2.660 -0.516
N11 1.139 -3.614 -0.308
H12 0.061 2.885 0.347
H13 -0.576 2.748 -1.366
H14 -1.169 1.943 0.002
H15 2.466 2.288 -0.528
H16 2.633 0.965 -1.507
H17 1.711 2.127 -2.088
H18 1.312 1.333 1.510
H19 1.503 -0.433 0.373
H20 -1.703 -2.782 1.537
H21 -2.846 -1.942 0.366
H22 -2.709 -1.278 1.996
H23 0.232 -0.877 -1.090
H24 -1.327 -1.915 -1.356

Forces:
C1 -2.553 -8.849 5.816
N2 2.052 6.576 -3.741
C3 -0.454 -10.308 2.782
C4 2.043 -0.914 -4.335
C5 8.234 -0.862 -6.521
O6 -6.717 5.642 13.636
N7 2.996 -0.832 -7.228
C8 -5.410 -4.944 7.087
C9 -12.137 4.523 1.148
C10 12.700 -16.740 3.646
N11 -6.073 6.655 -1.400
H12 1.641 2.897 1.685
H13 -0.700 2.079 -4.440
H14 0.746 1.297 -1.165
H15 2.064 3.335 3.345
H16 -0.800 0.855 0.653
H17 -2.126 3.092 -5.219
H18 -0.801 -1.937 -0.296
H19 -0.670 2.257 2.769
H20 -0.836 1.870 -1.384
H21 -0.387 -0.288 -1.470
H22 2.612 -0.636 -3.007
H23 2.368 4.180 -2.552
H24 2.207 1.048 0.189

Bond to hydrogen, length, relaxed length, force on H away from its neighbour:
C1–H12 1.010 1.100 3.177
C1–H13 0.976 1.088 4.800
C1–H14 1.189 1.088 -1.639
C3–H15 0.977 1.100 5.004
C3–H16 1.161 1.088 -1.298
C3–H17 0.956 1.088 6.252
C4–H18 1.153 1.097 -1.884
C4–H19 1.251 1.093 -3.132
C8–H20 1.216 1.093 -2.436
C8–H21 1.057 1.089 1.234
C8–H22 1.297 1.083 -3.925
C9–H23 0.974 1.088 5.316
C9–H24 1.188 1.089 -2.215

CC(C)[C@@H]1CC[C@@H]1c1ccc(C(F)(F)F)cc1

Energy above the relaxed shape: 8.766 eV

Positions:
C1 0.557 0.111 3.452
C2 0.005 0.142 1.992
C3 -0.948 1.611 1.818
C4 -0.769 -0.783 1.562
C5 0.008 -2.284 1.505
C6 -0.872 -2.714 0.283
C7 -1.213 -1.224 0.124
C8 -0.456 -0.441 -0.980
C9 -1.103 0.760 -1.642
C10 -0.383 1.298 -2.618
C11 0.952 1.055 -2.716
C12 1.530 1.913 -3.901
F13 2.271 3.014 -3.302
F14 2.459 1.229 -4.411
F15 0.707 2.413 -4.824
C16 1.630 0.159 -2.283
C17 0.952 -0.665 -1.283
H18 1.111 1.068 3.757
H19 1.214 -0.800 3.464
H20 -0.315 -0.094 4.212
H21 0.754 0.501 1.429
H22 -1.825 1.418 2.688
H23 -1.309 1.643 0.844
H24 -0.389 2.407 2.337
H25 -1.740 -1.166 2.257
H26 -0.172 -2.854 2.445
H27 1.014 -2.181 1.240
H28 -0.342 -3.018 -0.642
H29 -1.708 -3.288 0.547
H30 -2.423 -1.010 -0.068
H31 -2.283 0.810 -1.173
H32 -0.980 2.284 -2.830
H33 2.451 -0.114 -2.468
H34 1.402 -1.400 -0.708

Forces:
C1 -1.111 -0.853 0.554
C2 1.132 11.270 5.510
C3 -0.135 -2.782 6.221
C4 -6.425 -13.302 -1.546
C5 -2.640 -0.176 1.113
C6 1.949 2.385 -0.367
C7 -3.046 2.655 -1.897
C8 1.450 1.175 -0.514
C9 -2.605 -6.088 4.601
C10 -4.360 4.802 1.457
C11 -4.837 10.450 -9.085
C12 0.488 2.209 3.855
F13 -1.782 -1.002 -1.025
F14 2.190 -1.672 -2.700
F15 0.529 -0.415 0.823
C16 -6.328 -6.949 9.560
C17 -3.775 1.904 -0.520
H18 -0.775 -1.537 -0.616
H19 -0.244 0.994 0.485
H20 1.591 0.487 -1.362
H21 3.029 0.227 -2.566
H22 1.741 0.413 -2.676
H23 -0.519 0.736 -1.433
H24 -0.093 0.109 -1.267
H25 2.397 1.757 -1.382
H26 0.600 0.219 -0.765
H27 1.586 0.105 -0.085
H28 -0.349 -0.552 0.815
H29 -0.947 -0.919 0.139
H30 2.969 -0.401 0.351
H31 3.372 0.713 -2.124
H32 2.049 -1.551 -1.127
H33 11.672 -3.029 -2.933
H34 1.228 -1.381 0.508

Bond to hydrogen, length, relaxed length, force on H away from its neighbour:
C1–H18 1.147 1.090 -1.820
C1–H19 1.123 1.091 -0.944
C1–H20 1.175 1.092 -2.147
C2–H21 1.003 1.095 3.782
C3–H22 1.250 1.092 -3.147
C3–H23 1.039 1.090 1.546
C3–H24 1.102 1.091 -0.565
C4–H25 1.254 1.094 -3.159
C5–H26 1.114 1.088 -0.855
C5–H27 1.045 1.091 1.558
C6–H28 1.109 1.089 -0.696
C6–H29 1.048 1.089 1.294
C7–H30 1.244 1.090 -3.012
C9–H31 1.271 1.081 -3.887
C10–H32 1.172 1.080 -2.145
C16–H33 0.885 1.081 12.379
C17–H34 1.036 1.081 1.795

C=C[C@@H](C#CC)N/C=C/[N+](=O)[O-]

Energy above the relaxed shape: 0.572 eV

Positions:
C1 -0.816 -2.857 -1.328
C2 -1.360 -2.149 -0.379
C3 -0.661 -0.931 0.163
C4 0.627 -0.614 -0.370
C5 1.725 -0.308 -0.881
C6 3.035 -0.015 -1.417
N7 -1.551 0.230 0.004
C8 -1.452 1.447 0.675
C9 -0.481 1.646 1.626
N10 -0.430 2.911 2.303
O11 0.461 3.058 3.128
O12 -1.267 3.739 1.988
H13 -1.344 -3.771 -1.775
H14 0.134 -2.632 -1.820
H15 -2.341 -2.356 0.000
H16 -0.564 -1.068 1.220
H17 3.136 -0.420 -2.414
H18 3.136 1.071 -1.473
H19 3.829 -0.411 -0.777
H20 -2.101 0.277 -0.820
H21 -2.072 2.208 0.445
H22 0.321 0.949 1.959

Forces:
C1 -0.186 -2.762 -2.547
C2 0.302 1.176 0.307
C3 -1.416 1.012 0.342
C4 4.483 0.760 -2.245
C5 -3.687 -1.348 1.873
C6 0.233 0.524 0.131
N7 -0.637 1.417 0.907
C8 3.985 -4.015 1.360
C9 0.039 -0.708 -0.192
N10 -0.056 -0.938 -0.559
O11 0.047 0.264 0.196
O12 -0.234 0.833 0.244
H13 0.710 1.450 0.864
H14 -0.262 0.116 0.525
H15 -0.223 -0.088 0.323
H16 0.082 -0.112 0.883
H17 0.104 -0.104 -0.204
H18 0.231 -0.100 -0.059
H19 -0.160 0.061 -0.129
H20 -0.296 -0.254 -0.630
H21 -2.105 2.125 -0.898
H22 -0.954 0.693 -0.491

Bond to hydrogen, length, relaxed length, force on H away from its neighbour:
C1–H13 1.146 1.080 -1.820
C1–H14 1.093 1.081 -0.440
C2–H15 1.072 1.083 0.335
C3–H16 1.070 1.096 0.894
C6–H17 1.081 1.088 0.237
C6–H18 1.092 1.089 -0.075
C6–H19 1.094 1.087 -0.214
N7–H20 0.992 1.006 0.676
C8–H21 1.008 1.080 3.103
C9–H22 1.114 1.073 -1.268